Bonds broken and formed (computed, gas phase, 298.15 K, bond dissociation enthalpies in kJ/mol, from a machine-learned potential, ±1.9 kJ/mol):

C=Cn1ncnn1 + hydrogen chloride, Cl -> C=Cn1nnc(Cl)n1 + hydrogen, [H][H]
Broken: C-H in C=Cn1ncnn1 508, Cl-H in hydrogen chloride, Cl 431
Formed: C-Cl in C=Cn1nnc(Cl)n1 424, H-H in hydrogen, [H][H] 435
ΔH = 939 - 859 = 80 kJ/mol